Calculated reaction thermochemistry (isolated molecules, 298.15 K, ±0.4 to 0.8 kcal/mol)

| reaction | type | reaction enthalpy (kcal/mol) |
| --- | --- | --- |
| [SiH3]CBr + Cl → [SiH3]CCl + Br | exchange of bromine for chlorine | 3.2 |
| [SiH3]CBr + N → NC[SiH3] + Br | exchange of bromine for amino | 7.6 |
| BrCC#CCC1CC1 + C → CC#CCBr + CC1CC1 | exchange of groups with methane | 2.5 |
| BrCC#CCC1CC1 + ClCl → ClC(Br)C#CCC1CC1 + Cl | chlorination of a saturated carbon | -23.5 |
| BrCC#CCCc1ccccc1 + ClCl → ClC(C#CCBr)Cc1ccccc1 + Cl | chlorination of a saturated carbon | -27.4 |
| BrCC#CCCc1ccccc1 + ClCl → ClC(Br)C#CCCc1ccccc1 + Cl | chlorination of a saturated carbon | -23.6 |
| C#CCC#CCBr + ClCl → C#CC(Cl)C#CCBr + Cl | chlorination of a saturated carbon | -22.7 |
| C#CCC#CCBr + ClCl → C#CCC#CC(Cl)Br + Cl | chlorination of a saturated carbon | -23.1 |
| C#CCC#CCC(=O)O + CO → C#CCC#CCC(=O)OC + O | esterification with methanol | -5.0 |
| C#CCC#CCC(=O)O + ClCl → C#CC(Cl)C#CCC(=O)O + Cl | chlorination of a saturated carbon | -23.1 |
| C#CCC#CCC(=O)OC + O → C#CCC#CCC(=O)O + CO | hydrolysis of the C(=O)-O bond | 5.0 |
| C#CCC#CCC(=O)OC + ClCl → C#CC(Cl)C#CCC(=O)OC + Cl | chlorination of a saturated carbon | -23.2 |
| C#CCC#CCC1CC1 + ClCl → C#CCC#CCC1CC1Cl + Cl | chlorination of a saturated carbon | -28.7 |
| C#CCC#CCC1CC1 + [H][H] → C=CCC#CCC1CC1 | hydrogenation of the C#C bond to C=C | -43.2 |
| C#CCC#CCC=O + O → C#CCC#CCC(O)O | hydration of the carbonyl group | -9.3 |
| C#CCC#CCC=O + C → C#CCC#C + CCC=O | exchange of groups with methane | 4.4 |